Distorted molecules, computed positions (Å) and forces (eV/Å, ±0.009). Atoms in the order of the SMILES, hydrogens last

NCCC1CCC1

Energy above the relaxed shape: 0.59 eV

20
positions, forces
N -2.01 1.72 -1.81 -2.30 -2.96 -1.99
C -1.45 1.19 -0.57 -0.17 -0.21 -0.05
C -0.58 -0.02 -0.85 0.00 0.00 0.02
C 0.08 -0.56 0.39 0.04 0.00 0.00
C 1.12 -1.69 0.26 -0.02 0.00 0.00
C 1.93 -1.03 1.40 0.02 -0.01 0.02
C 1.17 0.28 1.10 -0.01 0.00 -0.01
H -2.58 2.54 -1.63 -0.24 -0.13 -0.04
H -2.75 0.89 -2.31 2.71 3.23 2.09
H -0.84 1.98 -0.12 -0.01 0.05 -0.06
H -2.21 0.92 0.17 0.02 0.00 0.02
H 0.19 0.27 -1.58 -0.01 0.00 0.00
H -1.18 -0.80 -1.32 -0.01 0.02 0.00
H -0.68 -0.85 1.13 -0.01 0.00 0.00
H 1.65 -1.61 -0.69 0.01 0.00 -0.01
H 0.79 -2.72 0.39 0.00 0.00 0.00
H 1.64 -1.43 2.37 0.00 0.01 -0.02
H 3.01 -1.02 1.32 -0.01 0.00 0.00
H 1.70 0.89 0.36 0.00 0.00 0.01
H 0.88 0.92 1.93 0.00 0.00 0.00

N[C@@H]1CCO1

Energy above the relaxed shape: 2.75 eV

12
positions, forces
N -1.18 1.26 -0.54 -9.59 0.19 -1.52
C -0.84 0.07 -0.13 8.18 -3.12 2.39
C 0.32 0.10 0.88 4.78 1.73 -7.10
C 1.11 -0.93 -0.03 -2.86 -3.01 2.43
O 0.06 -0.82 -1.01 -0.60 0.59 -0.43
H -2.10 0.93 -1.17 2.48 2.12 1.66
H -0.61 1.59 -1.17 3.91 2.40 -3.63
H -1.49 -0.47 0.37 -4.04 -2.61 1.10
H 0.23 -0.04 1.81 -1.23 -1.64 6.62
H 0.98 0.99 0.82 -1.00 0.17 -0.17
H 2.12 -0.93 -0.36 0.70 1.49 -0.71
H 1.15 -2.02 0.44 -0.73 1.69 -0.65

C=C/C=C/C=C/C#CC

Energy above the relaxed shape: 0.86 eV

19
positions, forces
C -3.17 1.81 3.16 0.63 -0.15 -0.58
C -2.61 1.79 1.93 -0.84 0.73 1.27
C -1.54 0.95 1.50 -0.16 -1.32 1.77
C -1.06 0.91 0.28 2.71 -1.31 -1.90
C 0.07 -0.02 -0.16 -2.18 -0.20 5.92
C 0.59 -0.02 -1.33 2.29 0.03 -5.21
C 1.69 -0.90 -1.78 -5.53 4.56 2.40
C 2.52 -1.65 -2.09 4.79 -4.21 -2.07
C 3.61 -2.55 -2.57 0.09 3.44 0.91
H -3.95 2.55 3.40 0.40 -0.59 0.03
H -2.79 1.10 3.90 -0.45 0.44 -0.11
H -2.94 2.51 1.22 -0.36 0.53 -0.62
H -1.19 0.24 2.27 0.04 0.32 -0.55
H -1.35 1.59 -0.50 -0.46 0.29 -0.13
H 0.48 -0.72 0.67 -0.74 1.19 -1.58
H 0.20 0.69 -2.12 0.43 -0.87 0.99
H 4.54 -1.90 -2.64 -1.08 -1.14 -0.39
H 3.79 -3.28 -1.84 0.39 -1.30 1.20
H 3.30 -3.02 -3.46 0.03 -0.44 -1.36

CSC[C@@H](N)c1ccc(C)cc1

Energy above the relaxed shape: 0.42 eV

27
positions, forces
C 3.36 0.76 2.73 -1.47 0.73 -2.46
S 1.70 1.12 3.32 -0.55 0.23 0.33
C 0.70 1.03 1.79 2.33 -1.37 0.00
C 0.50 -0.42 1.26 0.31 0.66 2.23
N -0.30 -1.15 2.29 0.43 1.05 -0.74
C -0.22 -0.35 -0.01 -1.59 -0.46 -1.59
C 0.43 -0.42 -1.23 1.38 0.26 -0.09
C -0.24 -0.28 -2.45 -0.38 -0.45 0.40
C -1.62 -0.14 -2.50 0.43 0.66 1.20
C -2.36 -0.05 -3.78 0.18 0.58 -0.44
C -2.28 -0.02 -1.27 -1.19 -0.62 -0.59
C -1.63 -0.20 -0.08 0.77 0.55 1.99
H 4.00 0.83 3.53 1.28 0.14 1.54
H 3.64 1.46 1.91 -0.11 -0.42 0.70
H 3.34 -0.23 2.33 0.36 -0.70 -0.19
H 1.24 1.64 1.07 -0.04 0.03 -0.40
H -0.20 1.51 2.02 -1.67 0.59 0.34
H 1.51 -0.85 1.14 -0.44 0.08 -0.22
H -0.32 -2.11 2.03 -0.21 -1.01 -0.26
H 0.19 -1.12 3.17 0.23 0.19 0.30
H 1.54 -0.54 -1.22 -0.90 0.03 -0.14
H 0.31 -0.36 -3.36 0.43 0.01 -0.57
H -2.75 -1.03 -4.03 -0.16 -0.19 -0.38
H -1.69 0.32 -4.56 -0.17 -0.36 -0.06
H -3.18 0.66 -3.71 -0.13 -0.12 0.09
H -3.38 0.09 -1.25 0.62 0.06 -0.12
H -2.16 -0.13 0.89 0.24 -0.15 -0.86